**Electron affinities of radicals (computed, gas phase, 298.15 K, from a machine-learned potential, ±0.5 kcal/mol)**

| radical | anion | electron affinity (kcal/mol) |
| --- | --- | --- |
| C[C](CC1CC1)C(N)=O | C[C-](CC1CC1)C(N)=O | 31.0 |
| CC(CC1CC1)C([NH])=O | CC(CC1CC1)C([NH-])=O | 66.8 |
| [NH]CC(=O)C=CCO | [NH-]CC(=O)C=CCO | 37.7 |
| N[CH]C(=O)C=CCO | N[CH-]C(=O)C=CCO | 40.5 |
| CC(C[NH])CC1CC1 | CC(C[NH-])CC1CC1 | 19.7 |
| [O]Nc1ncncn1 | [O-]Nc1ncncn1 | 45.9 |
| O[N]c1ncncn1 | O[N-]c1ncncn1 | 62.0 |
| Cc1nc(C=N[O])co1 | Cc1nc(C=N[O-])co1 | 44.4 |